# Computed interaction energies (isolated molecules, molecules kept rigid in the shapes that they have in contact, zero with the same shapes far apart, ±0.1 kcal/mol)

## C#CC/C=C/C and CBr, C···Br

| distance (Å) | energy (kcal/mol) |
| --- | --- |
| 3.53 | -2.7 |
| 3.73 | -3.7 |
| 3.93 | -3.9 |
| 4.13 | -3.8 |
| 4.33 | -3.4 |
| 4.63 | -2.8 |
| 4.93 | -2.2 |
| 5.43 | -1.5 |
| 5.93 | -1.0 |
| 6.93 | -0.4 |
| 7.93 | -0.2 |
| 9.93 | -0.1 |

## C#CC(=N)CCl and CN(C)C, H···N

| distance (Å) | energy (kcal/mol) |
| --- | --- |
| 1.65 | -2.5 |
| 1.85 | -5.9 |
| 2.05 | -6.7 |
| 2.25 | -6.3 |
| 2.45 | -5.4 |
| 2.75 | -4.0 |
| 3.05 | -2.9 |
| 3.55 | -1.6 |
| 4.05 | -0.9 |
| 5.05 | -0.4 |
| 6.05 | -0.2 |
| 8.05 | -0.1 |

## CC#C[SiH2]C and O=c1cc[nH]c(=O)[nH]1, C···H

| distance (Å) | energy (kcal/mol) |
| --- | --- |
| 1.94 | -3.8 |
| 2.14 | -7.4 |
| 2.34 | -8.3 |
| 2.54 | -7.8 |
| 2.74 | -6.8 |
| 3.04 | -5.3 |
| 3.34 | -4.0 |
| 3.84 | -2.5 |
| 4.34 | -1.6 |
| 5.34 | -0.8 |
| 6.34 | -0.4 |
| 8.34 | -0.2 |